Computed positions (Å), a relaxed molecule. Atoms in the order of the SMILES, hydrogens last

**O=NOCCCCBr**

atom,x (Å),y (Å),z (Å)
O1,0.952,-3.550,-0.681
N2,1.337,-2.452,-0.819
O3,0.841,-1.608,0.203
C4,1.282,-0.261,-0.039
C5,0.266,0.512,-0.853
C6,-1.143,0.486,-0.268
C7,-1.241,0.893,1.186
Br8,-0.544,2.689,1.498
H9,1.426,0.175,0.947
H10,2.245,-0.297,-0.546
H11,0.237,0.107,-1.865
H12,0.616,1.544,-0.929
H13,-1.791,1.124,-0.868
H14,-1.542,-0.531,-0.330
H15,-0.670,0.243,1.842
H16,-2.271,0.925,1.524

Double bond: O1=N2

Angles: O1–N2–O3 111°, N2–O3–C4 109°, O3–C4–C5 111°, C4–C5–C6 114°, C5–C6–C7 115°, C6–C7–Br8 112°